Computed acidities (isolated molecules, 298.15 K, from a machine-learned potential, ±0.02 eV)

CC(=O)NCC#CCC(C)C:

ion formed	atom	deprotonation enthalpy (eV)
CC(=O)[N-]CC#CCC(C)C	N	15.439
[CH2-]C(=O)NCC#CCC(C)C	C	16.237

CC(=O)NCC#CCC(N)=O:

ion formed	atom	deprotonation enthalpy (eV)
CC(=O)[N-]CC#CCC(N)=O	N	14.887
CC(=O)NCC#CCC([NH-])=O	N	15.123
CC(=O)NCC#C[CH-]C(N)=O	C	15.233
[CH2-]C(=O)NCC#CCC(N)=O	C	15.655

CC(=O)NCC#CCC=O:

ion formed	atom	deprotonation enthalpy (eV)
CC(=O)NCC#C[CH-]C=O	C	14.672
CC(=O)[N-]CC#CCC=O	N	15.273
[CH2-]C(=O)NCC#CCC=O	C	16.094

CC(=O)NCC#CCCO:

ion formed	atom	deprotonation enthalpy (eV)
CC(=O)[N-]CC#CCCO	N	15.103
CC(=O)NCC#CCC[O-]	O	15.429
[CH2-]C(=O)NCC#CCCO	C	15.879

CC(=O)NCC#CCN:

ion formed	atom	deprotonation enthalpy (eV)
CC(=O)[N-]CC#CCN	N	15.374
[CH2-]C(=O)NCC#CCN	C	16.134
CC(=O)NCC#CC[NH-]	N	16.439

CC(=O)NCC#CCN(C)C:

ion formed	atom	deprotonation enthalpy (eV)
CC(=O)[N-]CC#CCN(C)C	N	15.364
[CH2-]C(=O)NCC#CCN(C)C	C	16.169